**Calculated electron affinities of radicals (isolated molecules, 298.15 K, from a machine-learned potential, ±0.5 kcal/mol)**

| radical | anion | electron affinity (kcal/mol) |
| --- | --- | --- |
| [NH]c1cccc(NCC2CCCCC2)c1 | [NH-]c1cccc(NCC2CCCCC2)c1 | 36.6 |
| Nc1cccc([N]CC2CCCCC2)c1 | Nc1cccc([N-]CC2CCCCC2)c1 | 38.5 |
| C=C[C]1CC(C)OC1=O | C=C[C-]1CC(C)OC1=O | 42.5 |
| CC(=O)[C]1CCCCC1C(C)=O | CC(=O)[C-]1CCCCC1C(C)=O | 45.8 |
| [CH2]C(=O)NCC(=O)N=CCC=C | C=CCC=NC(=O)CNC([CH2-])=O | 46.0 |
| C=CC(OC=C[S])c1ccccc1 | C=CC(OC=C[S-])c1ccccc1 | 46.6 |
| C=CCC=NC(=O)[CH]NC(C)=O | C=CCC=NC(=O)[CH-]NC(C)=O | 47.7 |
| NCC1CN(C(=O)[CH]CO)CCCC(O)(S)C1 | NCC1CN(C(=O)[CH-]CO)CCCC(O)(S)C1 | 48.8 |
| [CH2]C(=O)C1CCCCC1C(C)=O | [CH2-]C(=O)C1CCCCC1C(C)=O | 50.5 |
| [CH2]C(=O)C=CC(F)F | [CH2-]C(=O)C=CC(F)F | 56.8 |
| NCC1CN(C(=O)CC[O])CCCC(O)(S)C1 | NCC1CN(C(=O)CC[O-])CCCC(O)(S)C1 | 58.9 |
| NCC1CN(C(=O)CCO)CCCC(O)([S])C1 | NCC1CN(C(=O)CCO)CCCC(O)([S-])C1 | 65.0 |
| CC(=O)OC(=N)[CH]C(=O)O | CC(=O)OC(=N)[CH-]C(=O)O | 65.0 |
| [CH2]C(=O)OC(=N)CC(=O)O | [CH2-]C(=O)OC(=N)CC(=O)O | 69.9 |
| C=CCC=NC(=O)C[N]C(C)=O | C=CCC=NC(=O)C[N-]C(C)=O | 72.7 |
| CC(=O)OC(=N)CC([O])=O | CC(=O)OC(=N)CC(=O)[O-] | 93.7 |